# Bond dissociation enthalpies (calculated, gas phase, 298.15 K, ±0.02 eV)

## CON1CCC(C(C)C)C1

bond: radicals formed | bond dissociation enthalpy (eV)
- C-O: [CH3] + CC(C)C1CCN([O])C1 | 2.230
- N-O: C[O] + CC(C)C1CC[N]C1 | 2.234
- C-C: CON1C[CH]CC1 + C[CH]C | 3.706
- C-C: C[CH]C1CCN(OC)C1 + [CH3] | 3.822
- C-H: [CH2]ON1CCC(C(C)C)C1 + [H] | 4.181
- C-H: CON1[CH]CC(C(C)C)C1 + [H] | 4.023
- C-H: CON1C[CH]C(C(C)C)C1 + [H] | 4.245
- C-H: CON1CC[C](C(C)C)C1 + [H] | 4.181
- C-H: CON1CCC([C](C)C)C1 + [H] | 4.209
- C-H: [CH2]C(C)C1CCN(OC)C1 + [H] | 4.412
- C-H: CON1[CH]C(C(C)C)CC1 + [H] | 4.018

## CON1CCC(C(F)(F)F)C1

- C-O: [CH3] + [O]N1CCC(C(F)(F)F)C1 | 2.368
- N-O: C[O] + FC(F)(F)C1CC[N]C1 | 2.305
- C-C: CON1C[CH]CC1 + F[C](F)F | 4.332
- C-F: CON1CCC([C](F)F)C1 + [F] | 5.541
- C-H: [CH2]ON1CCC(C(F)(F)F)C1 + [H] | 4.189
- C-H: CON1[CH]CC(C(F)(F)F)C1 + [H] | 4.126
- C-H: CON1C[CH]C(C(F)(F)F)C1 + [H] | 4.309
- C-H: CON1CC[C](C(F)(F)F)C1 + [H] | 4.329
- C-H: CON1[CH]C(C(F)(F)F)CC1 + [H] | 4.093

## CON1CCC(C(N)=O)C1

- C-O: [CH3] + NC(=O)C1CCN([O])C1 | 2.374
- N-O: C[O] + NC(=O)C1CC[N]C1 | 2.323
- C-C: CON1C[CH]CC1 + N[C]=O | 3.770
- C-N: CON1CCC([C]=O)C1 + [NH2] | 4.334
- C-H: [CH2]ON1CCC(C(N)=O)C1 + [H] | 4.211
- C-H: CON1[CH]CC(C(N)=O)C1 + [H] | 4.109
- C-H: CON1C[CH]C(C(N)=O)C1 + [H] | 4.272
- C-H: CON1CC[C](C(N)=O)C1 + [H] | 4.016
- N-H: CON1CCC(C([NH])=O)C1 + [H] | 4.908
- C-H: CON1[CH]C(C(N)=O)CC1 + [H] | 4.103